**Computed reaction thermochemistry (gas phase, 298.15 K, machine-learned potential, ±3 kJ/mol)**

reaction	type	reaction enthalpy (kJ/mol)
CN(Cc1ccc(C#N)cc1)C(=O)CCC(=O)O + methanol (CO) ⇌ COC(=O)CCC(=O)N(C)Cc1ccc(C#N)cc1 + water (O)	esterification with methanol	-25
CC(C)(C)c1ccncc1Cc1ccccc1 + chlorine (ClCl) ⇌ CC(C)(C)c1ccnc(Cl)c1Cc1ccccc1 + hydrogen chloride (Cl)	chlorination of the aromatic ring	-128
COC(=O)c1ccc2ncccc2c1 + nitric acid (O[N+](=O)[O-]) ⇌ COC(=O)c1cc2cccnc2cc1[N+](=O)[O-] + water (O)	nitration of the aromatic ring with nitric acid	-97
O=C(O)c1ccc(S)[nH]1 + nitric acid (O[N+](=O)[O-]) ⇌ O=C(O)c1cc([N+](=O)[O-])c(S)[nH]1 + water (O)	nitration of the aromatic ring with nitric acid	-123
CCC(C)(C)C(C)C + chlorine (ClCl) ⇌ CCC(C)(C)C(C)(C)Cl + hydrogen chloride (Cl)	chlorination of a saturated carbon	-132
NC(=O)c1ccc2cc(O)oc2c1 + chlorine (ClCl) ⇌ NC(=O)c1ccc2c(Cl)c(O)oc2c1 + hydrogen chloride (Cl)	chlorination of the aromatic ring	-108
FC(F)(F)c1cccc(CCc2nncc3cnncc23)c1 + chlorine (ClCl) ⇌ FC(F)(F)c1cccc(C(Cl)Cc2nncc3cnncc23)c1 + hydrogen chloride (Cl)	chlorination of a saturated carbon	-119
C#CCC1CCC=CC1CCO + hydrogen chloride (Cl) ⇌ C#CCC1CCC(Cl)CC1CCO	addition of hydrogen chloride to the C=C bond	-61
COc1c[nH]c2cc(O)ccc12 + chlorine (ClCl) ⇌ Oc1ccc2c(OCCl)c[nH]c2c1 + hydrogen chloride (Cl)	chlorination of a saturated carbon	-128
CC1(NO)CCC(C#N)C(NN)C1 + chlorine (ClCl) ⇌ CC1(NO)CCC(C#N)C(Cl)(NN)C1 + hydrogen chloride (Cl)	chlorination of a saturated carbon	-135
O=CN1C=CNC=C1 + bromine (BrBr) ⇌ O=CN1C=CNC(Br)C1Br	addition of bromine to the C=C bond	-125